## Isomers, calculated (isolated molecules, 298.15 K)

### C4H11BN4O2Si (±0.5 kcal/mol)

isomer: relative enthalpy (kcal/mol)
C[Si](C)(C)OB(O)n1ncnn1: 0.0
C[Si](C)(C)n1nnnc1B(O)O: 21.1

### C9H16O4S2 (±0.2 kcal/mol)

C=C[C@@H](C[C@H](C=C)S(C)(=O)=O)S(C)(=O)=O: 0.0
C=C[C@H](C[C@H](C=C)S(C)(=O)=O)S(C)(=O)=O: 0.7

### C3H7N3O (±0.17 kcal/mol)

N/C=N/C(=O)CN: 1.2
N/C=N\C(=O)CN: 0.0